**Bonds broken and formed (calculated, isolated molecules, 298.15 K, bond dissociation enthalpies in kJ/mol, ±2 kJ/mol)**

O=c1cc[nH]cc1 + chloromethane, CCl -> Cc1c[nH]ccc1=O + hydrogen chloride, Cl; broken C-H in O=c1cc[nH]cc1 484.8, C-Cl in chloromethane, CCl 349.7; formed C-C in Cc1c[nH]ccc1=O 452.5, H-Cl in hydrogen chloride, Cl 431.1; ΔH 834.5 - 883.6 = -49.1 kJ/mol

O=c1ccn(Br)cc1 + chlorine, ClCl -> O=c1ccn(Br)c(Cl)c1 + hydrogen chloride, Cl; broken C-H in O=c1ccn(Br)cc1 469.8, Cl-Cl in chlorine, ClCl 242.0; formed C-Cl in O=c1ccn(Br)c(Cl)c1 385.7, H-Cl in hydrogen chloride, Cl 431.1; ΔH 711.8 - 816.8 = -105.0 kJ/mol